**Computed reaction thermochemistry (gas phase, 298.15 K, ±0.4 to 1 kcal/mol)**

reaction: type; ΔH (kcal/mol); ΔG (kcal/mol); log10 K
COCC(O)CNC(C)=O + water, O ⇌ acetic acid, CC(=O)O + COCC(O)CN: hydrolysis of the C(=O)-N bond; 6.9; 5.6; -4.1
vinyl chloride, C=CCl + hydrogen chloride, Cl ⇌ ClCCCl: addition of hydrogen chloride to the C=C bond; -15.1; -4.4; 3.2
CN(C)C1CCN(Cc2ccccc2)C1 + chlorine, ClCl ⇌ CN(C)C1CCN(Cc2ccccc2Cl)C1 + hydrogen chloride, Cl: chlorination of the aromatic ring; -29.4; -28.4; 20.9
COC(=O)c1cc(C(C)(C)C)on1 + methane, C ⇌ isobutane, CC(C)C + COC(=O)c1cc(C)on1: exchange of groups with methane; 4.7; 2.3; -1.7
CCc1cc(OC)nc(C(F)(F)F)n1 + nitric acid, O[N+](=O)[O-] ⇌ CCc1nc(C(F)(F)F)nc(OC)c1[N+](=O)[O-] + water, O: nitration of the aromatic ring with nitric acid; -20.9; -19.6; 14.3
BCCC + chlorine, ClCl ⇌ BCCCCl + hydrogen chloride, Cl: chlorination of a saturated carbon; -32.4; -30.7; 22.5
COC(=O)c1cccc(-c2ccccc2)c1SC + water, O ⇌ methanol, CO + CSc1c(C(=O)O)cccc1-c1ccccc1: hydrolysis of the C(=O)-O bond; 5.3; 4.5; -3.3
NS(=O)(=O)C1CCC1 + hydrogen, [H][H] ⇌ CCC(C)S(N)(=O)=O: opening of the four-membered ring with hydrogen; -35.2; -27.8; 20.3